# Electron affinities of radicals, calculated (isolated molecules, 298.15 K, ±0.02 eV)

{"radical": "[C]#Cc1ccc(Br)nc1", "anion": "[C-]#Cc1ccc(Br)nc1", "electron_affinity_ev": 3.629}